Conformers (computed, isolated molecules, atoms numbered as in the SMILES, hydrogens last, machine-learned potential, ±0.4 kJ/mol):

CS[C@H]1C(=O)NC(=O)[C@H]1C#N:

conformer,shape,energy above the lowest (kJ/mol)
1,C1-S2-C3-C4 67°,0.00
2,C1-S2-C3-C4 -45°,2.63
3,C1-S2-C3-C4 160°,4.48

CS[C@H]1C(=O)NC(=O)[C@@H]1C#N:

conformer,shape,energy above the lowest (kJ/mol)
1,C1-S2-C3-C4 68°,0.00
2,C1-S2-C3-C4 178°,4.61
3,C1-S2-C3-C4 -52°,4.68

CS[C@H]1C(=O)NC(=O)[C@H]1C(N)=O:

conformer,shape,energy above the lowest (kJ/mol)
1,C1-S2-C3-C4 68°; C7-C9-C10-N11 -6°; C9-C10-N11-H19 -175°; hydrogen bond N11-H···O8 2.02 Å,0.00
2,C1-S2-C3-C4 143°; C7-C9-C10-N11 -14°; C9-C10-N11-H19 -176°; hydrogen bond N11-H···O8 2.01 Å,0.16
3,C1-S2-C3-C4 -50°; C7-C9-C10-N11 1°; C9-C10-N11-H19 -172°; hydrogen bond N11-H···O8 2.05 Å,5.49
4,C1-S2-C3-C4 -33°; C7-C9-C10-N11 -126°; C9-C10-N11-H19 -176°,10.75
5,C1-S2-C3-C4 73°; C7-C9-C10-N11 -143°; C9-C10-N11-H19 -13°,15.28

CS[C@H]1C(=O)NC(=O)[C@@H]1[C@H]1CO1:

conformer,shape,energy above the lowest (kJ/mol)
1,C1-S2-C3-C4 71°; C7-C9-C10-C11 -154°,0.00
2,C1-S2-C3-C4 -52°; C7-C9-C10-C11 -154°,3.78
3,C1-S2-C3-C4 68°; C7-C9-C10-C11 95°,6.43
4,C1-S2-C3-C4 173°; C7-C9-C10-C11 89°,10.54
5,C1-S2-C3-C4 -54°; C7-C9-C10-C11 93°,12.79

CS[C@H]1C(=O)NC(=O)[C@@H]1[C@@H]1CO1:

conformer,shape,energy above the lowest (kJ/mol)
1,C1-S2-C3-C4 69°; C7-C9-C10-C11 24°,0.00
2,C1-S2-C3-C4 69°; C7-C9-C10-C11 -86°,2.40
3,C1-S2-C3-C4 -52°; C7-C9-C10-C11 21°,4.58
4,C1-S2-C3-C4 -55°; C7-C9-C10-C11 -85°,8.43
5,C1-S2-C3-C4 177°; C7-C9-C10-C11 23°,10.24

CS[C@H]1C(=O)NC(=O)[C@H]1CC(=O)O:

conformer,shape,energy above the lowest (kJ/mol)
1,C1-S2-C3-C4 72°; C7-C9-C10-C11 -173°; C9-C10-C11-O12 11°; C10-C11-O13-H22 -179°,0.00
2,C1-S2-C3-C4 68°; C7-C9-C10-C11 -76°; C9-C10-C11-O12 -31°; C10-C11-O13-H22 178°,7.69
3,C1-S2-C3-C4 70°; C7-C9-C10-C11 -176°; C9-C10-C11-O12 -163°; C10-C11-O13-H22 178°,8.41
4,C1-S2-C3-C4 72°; C7-C9-C10-C11 57°; C9-C10-C11-O12 -12°; C10-C11-O13-H22 179°,10.81
5,C1-S2-C3-C4 156°; C7-C9-C10-C11 60°; C9-C10-C11-O12 -13°; C10-C11-O13-H22 179°,12.92